Reaction thermochemistry, computed (gas phase, 298.15 K, ±0.5 to 1 kcal/mol)

reaction: heat of reaction (kcal/mol), ΔG (kcal/mol), log10 K
CSC(C)CCC=O + CN -> CN=CCCC(C)SC + O: -3.2, -3.0, 2.2
CSC(C)CCC=O + C -> CC=O + CCC(C)SC: 3.7, 0.3, -0.2
CSC(C)CCC=O + NO -> CSC(C)CCC=NO + O: -11.5, -10.5, 7.7
CSC(C)CCC=O + O -> CSC(C)CCC(O)O: -6.1, 4.7, -3.4
O=C(O)CCC(=O)O + ClCl -> O=C(O)CC(Cl)C(=O)O + Cl: -23.5, -23.5, 17.2
O=C(O)CCC(=O)O + CO -> COC(=O)CCC(=O)O + O: -5.0, -4.1, 3.0
O=C(O)CCC(=O)O + CN -> CNC(=O)CCC(=O)O + O: -6.9, -6.4, 4.7
O=C(O)CCC(=O)O + C -> CCCC(=O)O + O=CO: 10.3, 7.9, -5.8
Cc1cnccc1[N+](=O)[O-] + O[N+](=O)[O-] -> Cc1cnc([N+](=O)[O-])cc1[N+](=O)[O-] + O: -26.2, -24.9, 18.3
Cc1cnccc1[N+](=O)[O-] + ClCl -> Cc1c([N+](=O)[O-])ccnc1Cl + Cl: -28.9, -28.7, 21.0
Cc1cnccc1[N+](=O)[O-] + O[N+](=O)[O-] -> Cc1cncc([N+](=O)[O-])c1[N+](=O)[O-] + O: -20.2, -19.1, 14.0
Cc1cnccc1[N+](=O)[O-] + 3 [H][H] -> Cc1cnccc1N + 2 O: -116.0, -112.7, 82.6
NC(=O)CC(=O)c1cccc(-c2ccccc2)c1 + ClCl -> NC(=O)CC(=O)c1cccc(-c2ccccc2)c1Cl + Cl: -23.1, -22.3, 16.4
NC(=O)CC(=O)c1cccc(-c2ccccc2)c1 + [H][H] -> NC(=O)CC(O)c1cccc(-c2ccccc2)c1: -14.1, -5.6, 4.1
NC(=O)CC(=O)c1cccc(-c2ccccc2)c1 + C -> CC(=O)c1cccc(-c2ccccc2)c1 + CC(N)=O: 3.4, -0.7, 0.5
NC(=O)CC(=O)c1cccc(-c2ccccc2)c1 + O -> NC(=O)CC(O)(O)c1cccc(-c2ccccc2)c1: -5.9, 6.0, -4.4
CSCN=CCCc1ccccc1 + ClCl -> ClCSCN=CCCc1ccccc1 + Cl: -29.0, -27.8, 20.4
CSCN=CCCc1ccccc1 + ClCl -> CSCN=CCCc1ccccc1Cl + Cl: -29.0, -28.6, 20.9
CSCN=CCCc1ccccc1 + C -> C=NCSC + CCCc1ccccc1: 10.5, 6.8, -5.0
CSCN=CCCc1ccccc1 + OO -> CS(=O)CN=CCCc1ccccc1 + O: -53.3, -51.4, 37.7
CN(C)C1CC1=O + CO -> COC1(O)CC1N(C)C: -23.3, -9.8, 7.2
CN(C)C1CC1=O + O -> CN(C)C1CC1(O)O: -18.2, -6.1, 4.5
CN(C)C1CC1=O + ClCl -> CN(C)C1(Cl)CC1=O + Cl: -32.2, -31.6, 23.2
CN(C)C1CC1=O + CN -> CN=C1CC1N(C)C + O: -6.1, -4.8, 3.5
C=CC([SiH3])NC=CC#N + [H][H] -> CCC([SiH3])NC=CC#N: -27.9, -19.4, 14.2
C=CC([SiH3])NC=CC#N + Br -> C=CC([SiH3])NCC(Br)C#N: -1.1, 9.8, -7.2
C=CC([SiH3])NC=CC#N + Cl -> N#CC=CNC([SiH3])CCCl: -15.0, -4.3, 3.2
C=CC([SiH3])NC=CC#N + Br -> C=CC([SiH3])NC(Br)CC#N: -11.4, -0.4, 0.3
CC(C)(C)c1ccc(C(=O)O)nc1 -> CC(C)(C)c1cccnc1 + O=C=O: -2.1, -13.1, 9.6
CC(C)(C)c1ccc(C(=O)O)nc1 + CN -> CNC(=O)c1ccc(C(C)(C)C)cn1 + O: -9.1, -8.8, 6.4
CC(C)(C)c1ccc(C(=O)O)nc1 + ClCl -> CC(C)(CCl)c1ccc(C(=O)O)nc1 + Cl: -27.8, -27.0, 19.8
CC(C)(C)c1ccc(C(=O)O)nc1 + CO -> COC(=O)c1ccc(C(C)(C)C)cn1 + O: -1.3, -0.4, 0.3
Sc1cccc(C2CC2)c1-c1ccccc1 + ClCl -> Sc1cccc(C2CC2)c1-c1cccc(Cl)c1 + Cl: -29.4, -28.6, 21.0
Sc1cccc(C2CC2)c1-c1ccccc1 + O[N+](=O)[O-] -> O=[N+]([O-])c1cccc(-c2c(S)cccc2C2CC2)c1 + O: -30.3, -28.4, 20.8
Sc1cccc(C2CC2)c1-c1ccccc1 + ClCl -> Sc1cccc(C2CC2)c1-c1ccccc1Cl + Cl: -29.7, -29.0, 21.2
Sc1cccc(C2CC2)c1-c1ccccc1 + ClCl -> Sc1cccc(C2CC2Cl)c1-c1ccccc1 + Cl: -29.0, -28.1, 20.6
CCc1cc2ccc(CO)cc2o1 + O[N+](=O)[O-] -> CCc1cc2c([N+](=O)[O-])cc(CO)cc2o1 + O: -30.7, -29.2, 21.4
CCc1cc2ccc(CO)cc2o1 + ClCl -> OCc1ccc2cc(CCCl)oc2c1 + Cl: -27.9, -27.5, 20.1
CCc1cc2ccc(CO)cc2o1 -> CCc1cc2ccc(C=O)cc2o1 + [H][H]: 12.8, 4.5, -3.3
CCc1cc2ccc(CO)cc2o1 + C -> CCc1cc2ccc(C)cc2o1 + CO: 5.1, 2.5, -1.8
CCCC=NO + C -> C=NO + CCCC: 7.0, 5.9, -4.3
CCCC=NO + ClCl -> ON=CCCCCl + Cl: -28.9, -28.0, 20.5
CCCC=NO + C -> CC + CCC=NO: 2.8, 2.0, -1.5
CCCC=NO + ClCl -> CC(Cl)CC=NO + Cl: -31.4, -30.7, 22.5